# Calculated bond strengths (isolated molecules, 298.15 K, some bonds left out, ±2 kJ/mol)

## COCOC(=O)C(N)C1CC1

| bond | radicals formed | bond dissociation enthalpy (kJ/mol) |
| --- | --- | --- |
| C-N | COCOC(=O)[CH]C1CC1 + [NH2] (amino radical) | 322 |
| C-H | COCOC(=O)[C](N)C1CC1 + [H] (hydrogen atom) | 333 |
| C-C | COCOC(=O)[CH]N + [CH]1CC1 | 336 |
| C-O | [CH3] (methyl radical) + NC(C(=O)OC[O])C1CC1 | 347 |
| C-C | COCO[C]=O + N[CH]C1CC1 | 353 |
| C-O | C[O] (methoxy radical) + [CH2]OC(=O)C(N)C1CC1 | 373 |
| C-O | COC[O] + NC([C]=O)C1CC1 | 404 |
| C-H | [CH2]OCOC(=O)C(N)C1CC1 + [H] (hydrogen atom) | 409 |
| C-H | CO[CH]OC(=O)C(N)C1CC1 + [H] (hydrogen atom) | 412 |
| N-H | COCOC(=O)C([NH])C1CC1 + [H] (hydrogen atom) | 427 |
| C-H | COCOC(=O)C(N)[C]1CC1 + [H] (hydrogen atom) | 450 |
| C-H | COCOC(=O)C(N)C1[CH]C1 + [H] (hydrogen atom) | 456 |

## N#Cc1ccc(Cl)nc1

| bond | radicals formed | bond dissociation enthalpy (kJ/mol) |
| --- | --- | --- |
| C-Cl | N#Cc1cc[c]nc1 + [Cl] (chlorine atom) | 388 |
| C-H | N#Cc1[c]nc(Cl)cc1 + [H] (hydrogen atom) | 459 |
| C-H | N#Cc1[c]cc(Cl)nc1 + [H] (hydrogen atom) | 479 |
| C-H | N#Cc1c[c]c(Cl)nc1 + [H] (hydrogen atom) | 482 |
| C-C | [C]#N + Clc1cc[c]cn1 | 556 |

## NC(=O)CCc1cccc(O)c1

| bond | radicals formed | bond dissociation enthalpy (kJ/mol) |
| --- | --- | --- |
| C-C | [CH2]C(N)=O + [CH2]c1cccc(O)c1 | 317 |
| O-H | NC(=O)CCc1cccc([O])c1 + [H] (hydrogen atom) | 366 |
| C-H | NC(=O)C[CH]c1cccc(O)c1 + [H] (hydrogen atom) | 371 |
| C-C | N[C]=O + [CH2]Cc1cccc(O)c1 | 372 |
| C-H | NC(=O)[CH]Cc1cccc(O)c1 + [H] (hydrogen atom) | 396 |
| C-N | [NH2] (amino radical) + O=[C]CCc1cccc(O)c1 | 417 |
| C-C | [CH2]CC(N)=O + Oc1c[c]ccc1 | 436 |
| C-O | NC(=O)CCc1c[c]ccc1 + [OH] (hydroxyl radical) | 468 |
| C-H | NC(=O)CCc1c[c]cc(O)c1 + [H] (hydrogen atom) | 471 |
| N-H | [NH]C(=O)CCc1cccc(O)c1 + [H] (hydrogen atom) | 471 |
| C-H | NC(=O)CCc1[c]ccc(O)c1 + [H] (hydrogen atom) | 474 |
| C-H | NC(=O)CCc1[c]c(O)ccc1 + [H] (hydrogen atom) | 476 |
| C-H | NC(=O)CCc1cc[c]c(O)c1 + [H] (hydrogen atom) | 477 |